**Geometry (calculated, gas phase, Å, at the energy minimum)**

28
C10H15NOSi
H -2.3861 0.6122 -1.7969
C -3.6899 2.0918 0.0689
C 2.2192 -1.5144 -0.5358
H 2.3525 0.9109 -1.3029
H 0.5852 -4.7667 1.1905
H 0.0279 0.1089 -1.9393
H -4.2078 1.2325 0.4967
H 2.8012 -3.5429 -0.4287
H -1.6889 2.9906 1.6844
C 2.0036 0.9152 -0.2731
H 2.7599 -2.7522 1.1549
C -0.3522 0.7379 -1.1449
H -0.1546 -3.7023 -0.8419
H 2.5916 1.6401 0.2882
H -4.1249 2.2817 -0.9112
H 2.1879 -0.5447 1.2512
H -3.8908 2.9517 0.7047
Si 0.5115 -3.4903 0.4535
H -0.2594 -2.5176 1.2540
C 0.0421 2.0774 0.8049
C -1.3200 2.3534 0.8909
O 2.1145 -1.4448 -1.7493
C -1.7082 1.0184 -1.0568
C 0.5400 1.2644 -0.2078
C 2.2557 -2.8327 0.1907
H 0.7226 2.5072 1.5299
N 2.2824 -0.4101 0.2600
C -2.2149 1.8249 -0.0347

Structure: Cc1ccc(CNC(=O)C[SiH3])cc1

24
C8H3F6N3O3S
H -2.9707 2.1060 0.0269
F 2.1350 -0.3087 3.7946
C 0.2456 0.3665 1.8155
C 0.7017 -0.6533 -2.6923
O -1.7919 0.1273 2.3982
N 1.0630 0.3079 -3.4885
C 0.3818 1.0060 -1.5284
C -1.7988 0.9727 1.3621
H -3.5897 2.0602 1.6874
F 1.8613 -1.8454 2.3190
F -0.4326 -2.6653 -2.9740
S 0.0313 2.2231 -0.3342
F 1.1475 -2.2162 -4.3692
N 0.2647 -0.2825 -1.4490
F 1.6213 -2.7625 -2.3392
C -3.1098 1.4786 0.9029
O 1.5898 0.2840 1.7144
C 0.7630 -2.0963 -3.1072
C -0.5224 1.1818 0.9379
C 2.2643 -0.6039 2.5130
O 0.8497 1.4482 -2.7011
F 3.5336 -0.5042 2.1766
H -3.7603 0.6445 0.6475
N -0.4773 -0.2684 2.6870

Structure: Cc1onc(OC(F)(F)F)c1Sc1nc(C(F)(F)F)no1